Distorted molecules, calculated positions (Å) and forces (meV/Å, ±9). Atoms in the order of the SMILES, hydrogens last

C=C(C)CSSCC(C)=O:

Energy above the relaxed shape: 2413 meV

22
positions, forces
C -0.399 1.712 2.114 -1773 -664 -1278
C -1.287 0.947 1.358 3805 2532 1464
C -1.536 -0.423 1.689 -650 -4955 -934
C -1.727 1.506 0.068 -4407 -4237 366
S -1.126 0.777 -1.471 1056 -419 326
S 0.922 1.165 -1.365 -595 341 55
C 1.713 -0.108 -0.275 607 -806 -4787
C 1.363 -1.455 -0.886 -2266 -2394 1174
C 1.474 -1.811 -2.307 5098 4313 -2224
O 0.791 -2.345 -0.241 756 1347 589
H 0.107 1.344 2.988 -187 -246 256
H -0.258 2.764 1.892 160 -162 -226
H -2.627 -0.675 1.751 646 374 -458
H -1.083 -1.222 0.881 -1103 2045 1629
H -1.179 -0.841 2.646 340 891 -268
H -1.631 2.488 -0.003 619 4264 -105
H -2.922 1.286 0.065 2454 475 -546
H 2.776 0.055 -0.576 -587 211 1162
H 1.323 0.004 0.663 -142 146 2588
H 0.805 -1.300 -2.971 -500 449 -23
H 1.526 -2.805 -2.586 -36 -2034 293
H 2.659 -1.291 -2.711 -3296 -1472 945

O=C(O)C/C(COc1ccccc1)=N\O:

Energy above the relaxed shape: 1917 meV

26
positions, forces
O 3.059 -1.598 2.041 1102 1952 2408
C 2.381 -2.135 1.254 -1474 -242 -1950
O 2.798 -3.226 0.652 -6193 428 -3955
C 1.031 -1.711 0.690 -1112 -382 -135
C 0.435 -0.531 1.423 2719 936 -1520
C 1.038 0.908 1.086 817 -4344 361
O 1.041 1.099 -0.248 -502 768 -3266
C -0.171 1.259 -0.932 -486 -752 2808
C -0.120 1.253 -2.277 2400 1983 -6106
C -1.221 1.560 -3.129 -2021 -477 5255
C -2.491 1.709 -2.410 498 -604 -3337
C -2.599 1.482 -1.074 2725 365 642
C -1.438 1.304 -0.299 725 -265 -298
N -0.351 -0.520 2.382 -2079 -1145 2599
O -0.701 -1.865 2.866 2136 328 -2420
H 3.537 -3.496 1.007 6228 -2064 2966
H 1.110 -1.484 -0.408 193 -120 1054
H 0.329 -2.579 0.776 670 663 -36
H 0.475 1.583 1.583 -1588 2364 1851
H 2.094 0.880 1.404 -536 158 37
H 0.902 1.370 -2.922 -2106 -836 2235
H -1.200 1.646 -4.164 400 122 -1452
H -3.422 1.847 -2.995 743 126 355
H -3.486 1.594 -0.557 -1813 -15 710
H -1.507 1.143 0.767 -94 162 -2
H -1.384 -1.769 3.485 -1350 897 1195

ClC/C=C/C=N/Cc1ccccc1:

Energy above the relaxed shape: 152 meV

25
positions, forces
Cl 2.157 5.969 -0.504 21 12 -10
C 0.670 4.976 -0.325 2067 -1809 -2392
C 1.016 3.611 0.146 24 -27 -57
C 0.756 2.505 -0.561 -5 2 5
C 1.090 1.175 -0.073 6 -18 9
N 0.818 0.136 -0.757 -1 10 0
C 1.185 -1.145 -0.175 -11 -11 -2
C -0.037 -2.003 0.032 15 2 -2
C -0.894 -2.279 -1.034 22 20 6
C -2.016 -3.074 -0.845 -34 -22 -22
C -2.296 -3.605 0.412 32 21 5
C -1.448 -3.332 1.478 -38 -24 -22
C -0.325 -2.531 1.286 14 20 -4
H 0.096 5.464 0.331 -2141 1878 2492
H 0.184 4.954 -1.295 29 -35 -48
H 1.505 3.537 1.112 -1 -3 5
H 0.280 2.559 -1.532 4 -3 1
H 1.584 1.114 0.905 -2 1 -11
H 1.859 -1.638 -0.879 1 0 -2
H 1.719 -1.027 0.775 1 0 9
H -0.679 -1.857 -2.006 -6 -3 0
H -2.674 -3.281 -1.678 13 3 19
H -3.169 -4.224 0.557 -13 -8 5
H -1.660 -3.737 2.456 2 -2 13
H 0.331 -2.315 2.119 1 -5 4

OC(O)(Cc1ccncc1)c1cccs1:

Energy above the relaxed shape: 6786 meV

26
positions, forces
O 1.559 -0.886 0.067 4337 1840 1050
C 0.753 0.207 0.445 -3864 -3906 -560
O 1.033 1.423 0.064 1471 2071 4663
C -0.801 -0.361 -0.145 3057 9190 -1021
C -0.726 -0.205 -1.600 -3192 4016 549
C -0.253 -1.199 -2.341 2397 -1333 -2593
C -0.135 -1.028 -3.715 -3019 1892 -4703
N -0.730 0.090 -4.396 1350 -2833 2544
C -1.305 0.981 -3.545 834 2852 -7884
C -1.323 1.023 -2.280 1244 -3497 7662
C 0.641 0.328 1.841 -1431 -2157 8156
C 0.682 -0.726 2.784 2157 -4262 1992
C 0.533 -0.600 4.311 -1695 8900 -6030
C 0.138 0.981 4.459 2228 -9718 -8894
S 0.006 1.632 2.833 557 1138 593
H 2.572 -0.648 0.424 -3848 -961 -1337
H 1.002 1.473 -0.794 -206 792 -7665
H -1.558 0.278 0.330 325 -53 -215
H -0.952 -1.256 0.068 -779 -7848 2383
H 0.342 -2.017 -1.993 -369 -523 919
H 0.070 -1.788 -4.559 466 885 2154
H -1.550 1.943 -4.083 -421 -1178 365
H -1.774 1.829 -1.701 237 -331 -85
H 1.068 -1.838 2.481 -1072 2868 308
H 0.584 -1.181 5.145 375 -1958 1573
H 0.028 1.465 5.259 -1134 4116 6076